# Electron affinities of radicals, computed (gas phase, 298.15 K, ±0.5 kcal/mol)

radical	anion	electron affinity (kcal/mol)
NC(=O)N1CCC(CO)[CH]C1=O	NC(=O)N1CCC(CO)[CH-]C1=O	53.9
NC(=O)N1CCC(C[O])CC1=O	NC(=O)N1CCC(C[O-])CC1=O	59.1
[NH]C(=O)N1CCC(CO)CC1=O	[NH-]C(=O)N1CCC(CO)CC1=O	67.1